A relaxed molecule: calculated positions (Å); atoms in the order of the SMILES, hydrogens last

**C#CC/C(=N/C)OC**

| atom | x (Å) | y (Å) | z (Å) |
| --- | --- | --- | --- |
| C1 | 2.564 | -1.756 | -0.437 |
| C2 | 1.378 | -1.569 | -0.527 |
| C3 | -0.063 | -1.332 | -0.624 |
| C4 | -0.526 | -0.179 | 0.236 |
| N5 | -1.261 | -0.407 | 1.239 |
| C6 | -1.667 | 0.742 | 2.033 |
| O7 | -0.115 | 1.080 | -0.067 |
| C8 | 0.472 | 1.335 | -1.339 |
| H9 | 3.607 | -1.930 | -0.352 |
| H10 | -0.605 | -2.206 | -0.271 |
| H11 | -0.335 | -1.168 | -1.668 |
| H12 | -2.389 | 0.414 | 2.775 |
| H13 | -0.809 | 1.178 | 2.549 |
| H14 | -2.112 | 1.525 | 1.418 |
| H15 | -0.241 | 1.148 | -2.142 |
| H16 | 0.733 | 2.387 | -1.333 |
| H17 | 1.370 | 0.739 | -1.492 |